Proton affinities of O=C(O)CC[N+](=O)[O-], calculated (isolated molecules, 298.15 K, from a machine-learned potential, ±0.5 kcal/mol):

ion formed,atom,proton affinity (kcal/mol)
O=[N+]([O-])CCC(O)=[OH+],O,193.2